# Enthalpies of isomers, computed (isolated molecules, 298.15 K)

## C9H22NOPSi (±0.01 eV)

isomer: ΔH relative to the lowest isomer listed (eV)
CO/C(CP(C)C)=N\C[Si](C)(C)C: 0.150
CO/C(CP(C)C)=N/C[Si](C)(C)C: 0.000

## C6H9NO2 (±0.018 eV)

N#CCCOC[C@H]1CO1: 1.211
C#CCOCNC(C)=O: 1.019
C#CCCOCC(N)=O: 0.796
NCOCc1ccco1: 0.329
CC(=O)COCCC#N: 0.000

## C8H7F3O (±0.02 eV)

CC#CC=C=CCOC(F)(F)F: 1.077
C#CCCC(=O)/C=C/C(F)(F)F: 0.110
C#CC/C=C/C(=O)CC(F)(F)F: 0.055
CC#CCC(=O)/C=C/C(F)(F)F: 0.000

## C10H9FO (±0.01 eV)

C=C(/C=C/O)c1ccc(F)cc1: 0.046
C=C(/C=C\O)c1ccc(F)cc1: 0.000

## C6H12Br2NPS (±0.009 eV)

C[P@](CBr)[C@@]1(Br)SCC[C@H]1N: 0.056
C[P@](CBr)[C@]1(Br)SCC[C@H]1N: 0.004
C[P@](CBr)[C@@]1(Br)SCC[C@@H]1N: 0.001
C[P@](CBr)[C@]1(Br)SCC[C@@H]1N: 0.000

## C11H21NO2S2 (±0.011 eV)

N[C@H]1[C@H](CO[C@H]2OCCCS2)CCC[C@H]1S: 0.129
N[C@H]1[C@H](CO[C@@H]2OCCCS2)CCC[C@H]1S: 0.096
N[C@H]1[C@@H](CO[C@H]2OCCCS2)CCC[C@H]1S: 0.077
N[C@H]1[C@H](CO[C@H]2OCCCS2)CCC[C@@H]1S: 0.000